Deprotonation enthalpies (computed, isolated molecules, 298.15 K, ±0.5 kcal/mol):

CC(=O)CC#[N+][O-]

ion formed,atom,deprotonation enthalpy (kcal/mol)
CC(=O)[CH-]C#[N+][O-],C,335.5
[CH2-]C(=O)CC#[N+][O-],C,351.5

COC1CC1CC(C)=O

ion formed,atom,deprotonation enthalpy (kcal/mol)
COC1CC1[CH-]C(C)=O,C,360.9
[CH2-]C(=O)CC1CC1OC,C,363.3

CC(=O)CC(C)CS

ion formed,atom,deprotonation enthalpy (kcal/mol)
CC(=O)CC(C)C[S-],S,346.1
CC(=O)[CH-]C(C)CS,C,359.3
[CH2-]C(=O)CC(C)CS,C,362.2

C=CCNS(=O)(=O)CC(=O)O

ion formed,atom,deprotonation enthalpy (kcal/mol)
C=CCNS(=O)(=O)CC(=O)[O-],O,323.4
C=CCNS(=O)(=O)[CH-]C(=O)O,C,337.3
C=CC[N-]S(=O)(=O)CC(=O)O,N,340.5